Calculated bond dissociation enthalpies (gas phase, 298.15 K, from a machine-learned potential, ±0.5 kcal/mol):

O=CC1CC(Br)CO1:

bond	radicals formed	bond dissociation enthalpy (kcal/mol)
C-Br	O=CC1C[CH]CO1 + [Br]	69.3
C-C	[CH]=O + BrC1C[CH]OC1	78.4
C-H	O=C[C]1CC(Br)CO1 + [H]	80.1
C-H	O=CC1CC(Br)[CH]O1 + [H]	89.5
C-H	O=[C]C1CC(Br)CO1 + [H]	90.5
C-H	O=CC1[CH]C(Br)CO1 + [H]	96.0
C-H	O=CC1C[C](Br)CO1 + [H]	98.5

O=CC1CC(Cl)CO1:

bond	radicals formed	bond dissociation enthalpy (kcal/mol)
C-C	[CH]=O + ClC1C[CH]OC1	78.2
C-H	O=C[C]1CC(Cl)CO1 + [H]	80.1
C-Cl	O=CC1C[CH]CO1 + [Cl]	83.4
C-H	O=[C]C1CC(Cl)CO1 + [H]	90.5
C-H	O=CC1CC(Cl)[CH]O1 + [H]	91.8
C-H	O=CC1C[C](Cl)CO1 + [H]	97.8
C-H	O=CC1[CH]C(Cl)CO1 + [H]	97.9

O=CC1CC(O)CO1:

bond	radicals formed	bond dissociation enthalpy (kcal/mol)
C-C	[CH]=O + OC1C[CH]OC1	78.0
C-H	O=C[C]1CC(O)CO1 + [H]	80.7
C-H	O=[C]C1CC(O)CO1 + [H]	90.2
C-H	O=CC1CC(O)[CH]O1 + [H]	94.3
C-O	O=CC1C[CH]CO1 + [OH]	95.4
C-H	O=CC1C[C](O)CO1 + [H]	97.3
C-H	O=CC1[CH]C(O)CO1 + [H]	101.3
O-H	[O]C1COC(C=O)C1 + [H]	106.2